Calculated geometry (gas phase, Å, at the energy minimum)

21
C9H12
C -0.667 -0.092 0.233
H -2.378 3.772 -1.245
H -0.107 -1.848 -0.834
C 2.122 -0.477 -1.520
H 3.600 -1.878 -0.624
H 2.108 -0.365 0.679
H -3.296 0.980 1.768
C -2.279 1.326 1.565
C 2.572 -1.791 -0.938
H -1.360 -0.581 2.143
C 0.218 -1.285 0.047
H -1.955 1.845 2.471
H -0.693 0.631 -0.576
C -1.388 0.136 1.328
H 2.144 -2.693 -1.350
C 1.661 -0.893 -0.153
H 0.124 -1.954 0.905
C -2.319 2.284 0.464
C -2.348 3.073 -0.447
H 2.848 0.317 -1.598
H 1.394 -0.507 -2.317
SMILES: C#CC/C=C/CC1CC1

21
C9H12
H -1.547 0.843 1.556
H -0.073 0.091 -1.763
C -0.464 -1.017 1.616
C 0.805 0.647 0.169
H 0.041 1.378 0.434
C -3.922 -1.253 1.100
H -1.705 -0.046 3.056
C 1.636 1.422 -2.174
C -1.648 -0.158 1.970
C 0.844 0.469 -1.330
H 2.048 -0.671 -2.817
H -0.492 -2.024 2.015
C -2.903 -0.748 1.499
C 2.116 0.007 -1.980
H 1.245 1.695 -3.142
H 2.177 2.205 -1.664
H -4.822 -1.691 0.748
C 0.580 -0.661 0.864
H 1.764 1.066 0.489
H 1.347 -1.409 0.694
H 2.972 -0.145 -1.340
SMILES: C#CC/C=C\CC1CC1

24
C10H14
H 1.391 0.837 1.479
C -1.428 -1.245 0.885
C 2.732 1.821 0.055
H 3.479 2.047 0.812
C 1.313 0.367 -0.647
C 2.852 0.482 -0.705
H 2.662 2.660 -0.636
H 1.144 -1.467 0.448
H 0.540 2.112 0.586
H 3.332 0.481 -1.681
H -3.307 -2.127 1.377
H 3.314 -0.284 -0.079
H -4.835 0.221 -1.766
C -2.912 -1.141 1.122
H 0.909 -1.634 -1.289
H 0.874 0.843 -1.527
H -0.858 -1.639 1.720
C 0.685 -0.998 -0.427
C 1.332 1.370 0.528
H -1.376 -0.510 -1.064
C -0.796 -0.906 -0.236
H -3.093 -0.512 1.997
C -3.669 -0.608 -0.007
C -4.287 -0.167 -0.944
SMILES: C#CC/C=C/CC1CCC1

18
C8H10
C -0.256 -2.304 0.255
C -1.461 3.045 -1.087
H 0.088 -2.476 -0.759
C 0.218 0.134 0.308
H -2.461 3.391 -1.157
H 1.485 -1.388 1.084
C -0.322 2.657 -1.010
H 1.653 2.937 -0.399
H 2.231 0.507 -0.112
H -1.689 -3.846 0.172
C 1.209 0.862 -0.201
C 1.054 2.180 -0.911
H 1.473 2.099 -1.917
H 0.007 -1.139 2.010
H -0.803 0.488 0.212
H -1.603 -2.903 1.759
C -1.235 -3.057 0.753
C 0.415 -1.185 0.998
SMILES: C#CC/C=C/CC=C

18
C8H10
C 0.966 -1.243 -1.839
H -0.803 1.126 -1.702
H -2.795 0.485 4.079
H -0.331 -1.500 -0.172
C -0.398 1.161 0.329
C 1.958 -0.384 -2.066
C -1.075 0.509 2.603
H 1.058 -2.262 -2.197
C -0.308 -0.928 -1.101
H -0.616 2.221 0.374
H 1.907 0.640 -1.722
C -1.991 0.499 3.387
H 2.845 -0.691 -2.600
H -1.147 -1.303 -1.693
C -0.522 0.531 -0.840
H 0.383 -0.485 1.475
H 0.851 1.096 2.054
C 0.019 0.530 1.630
SMILES: C#CC/C=C\CC=C

19
C7H11N
C -0.322 -1.405 1.986
C 0.657 1.508 -1.727
H 0.151 2.065 0.166
H 2.144 0.202 -0.908
C 0.221 -0.504 -0.310
N 0.735 2.413 -0.584
H 0.097 -2.362 2.307
C -1.702 -1.613 1.556
H -0.322 -0.768 2.874
H 0.385 3.329 -0.830
H -3.844 -1.924 0.884
C 1.136 0.120 -1.318
C -2.840 -1.776 1.195
H -0.352 1.423 -2.151
H 1.590 -0.599 1.265
H -0.799 -0.699 -0.626
H 1.183 -0.510 -2.209
H 1.307 1.896 -2.512
C 0.574 -0.797 0.940
SMILES: C#CC/C=C/CCN